Geometry (calculated, gas phase, Å, at the energy minimum):

32
C11H15NO4S
O 2.410 -0.273 -0.115
H -0.467 4.011 0.137
H 1.823 -0.175 -3.740
H 2.081 -2.657 2.611
C 2.201 -0.201 -2.725
C -0.842 0.581 0.355
C -1.337 -1.865 1.661
H 2.687 -1.799 1.277
O 0.342 -4.170 1.405
S 0.937 -3.053 0.751
H -1.511 -2.815 2.142
H -1.749 3.185 1.011
C 1.297 -0.330 -0.588
H -2.586 2.075 -1.182
C -1.987 0.391 1.135
C -0.196 -1.693 0.893
H -2.695 1.202 1.238
O 1.344 -3.105 -0.615
H -0.067 2.958 1.497
C -0.729 3.081 0.641
C -2.239 -0.812 1.774
H -1.359 3.021 -2.027
H -3.138 -0.934 2.362
H 0.420 1.915 -0.713
O 1.035 -0.246 -1.886
C 0.051 -0.485 0.228
C -0.602 1.910 -0.331
H 2.802 -1.090 -2.557
H -1.421 1.264 -2.233
H 2.788 0.686 -2.506
C -1.548 2.075 -1.519
N 2.256 -2.654 1.617
SMILES: COC(=O)c1c(C(C)C)cccc1S(N)(=O)=O

33
C13H13F2N3O2
H -1.821 0.974 -2.606
N -0.138 -3.179 2.761
C -1.071 -1.346 1.737
H 1.744 -4.782 2.936
H -2.238 2.693 -2.612
C -1.617 3.269 -0.006
F 3.058 -3.301 3.177
H -3.156 1.569 -1.613
H -3.079 1.016 0.784
H 2.136 -1.758 0.704
C -2.169 0.428 0.836
H -0.938 3.437 0.829
N -2.206 -0.597 1.642
H 1.817 0.566 -3.861
H -2.624 3.150 0.392
C -1.189 2.057 -0.834
F 2.739 -4.299 1.268
O 1.039 0.348 -2.014
H 2.603 1.578 -2.614
C 1.301 0.333 -0.703
C 1.191 -1.908 1.206
C 0.073 0.054 0.104
C 2.185 0.601 -2.843
C 2.115 -3.906 2.409
H -0.211 2.277 -1.261
C 0.097 -1.057 1.001
N -1.165 -2.398 2.594
C -1.057 0.824 0.027
O 2.398 0.490 -0.231
C 1.013 -2.941 2.091
H -1.615 4.160 -0.633
H 2.942 -0.160 -2.678
C -2.159 1.804 -1.988
SMILES: COC(=O)c1c(C(C)C)cnc2nnc(C(F)F)cc12

29
C13H6F5N3O2
H -2.022 -1.764 -2.377
N 1.162 2.520 0.317
H -0.289 -3.006 4.042
F -1.313 -3.862 -1.536
C -0.995 -3.250 -0.393
F -1.994 -3.466 0.462
N -1.272 0.101 -2.046
C -1.394 -1.166 -1.732
N -1.525 3.287 -3.595
H 1.155 -1.956 3.938
F 0.093 -3.855 0.091
C -0.311 2.237 -1.564
O 1.968 -1.541 1.502
C 0.499 3.005 -0.759
C -0.471 0.856 -1.256
C -0.759 -1.778 -0.623
C 1.029 1.252 0.610
C 0.772 -1.574 1.382
C 0.218 0.352 -0.138
C 0.048 -1.017 0.189
H 1.584 0.889 1.465
H 1.141 -3.520 3.099
C 0.710 4.476 -1.024
H 0.165 4.835 -1.894
F 0.316 5.184 0.058
C 0.533 -2.678 3.418
F 2.028 4.710 -1.211
C -0.994 2.793 -2.694
O -0.083 -2.065 2.271
SMILES: COC(=O)c1c(C(F)(F)F)cnc2c(C#N)c(C(F)F)ncc12

38
C16H15F3N2O2
F -1.039 4.932 -1.202
C 0.835 1.782 -0.949
C 0.014 -3.240 -0.091
C 0.728 -1.228 -1.180
C -1.493 -3.301 1.872
H -2.249 -0.587 4.835
C 2.942 2.174 -1.770
C -0.710 -1.111 0.775
H 1.161 5.022 -1.897
H 3.911 1.747 -1.991
C -2.258 -0.013 3.916
H -1.772 0.948 4.055
H -1.535 -4.345 1.571
F -1.844 2.970 -1.560
H -2.511 -2.933 1.976
H -3.275 0.149 3.569
H 3.452 4.152 -2.436
N 2.051 1.327 -1.248
H 1.276 -0.730 -1.962
C -1.464 -0.278 1.741
H 2.439 -3.807 -1.628
H -1.028 -3.243 2.854
H -0.871 1.327 0.097
C 1.528 -3.422 -2.088
C 0.743 -2.610 -1.099
C -0.901 3.642 -0.885
C 0.476 3.134 -1.186
C 1.421 3.990 -1.715
H -0.002 -4.321 -0.045
H 0.950 -4.276 -2.438
C 2.691 3.511 -2.018
F -1.204 3.524 0.417
H 1.815 -2.822 -2.948
C 0.004 -0.464 -0.262
C -0.711 -2.520 0.848
O -1.529 -0.805 2.969
O -1.966 0.799 1.484
N -0.076 0.925 -0.383
SMILES: COC(=O)c1c(C)cc(C)cc1Nc1ncccc1C(F)(F)F

25
C10H9F3O3
F -0.149 1.127 3.383
C 0.641 2.309 0.669
F -0.600 -0.789 2.535
H 2.524 -0.458 -2.741
C -1.034 0.469 2.633
H -2.405 -2.772 -1.222
O -1.222 1.043 1.430
O -0.056 -2.265 -0.312
C 2.080 1.430 -1.044
C 1.772 -0.840 -2.054
C 1.351 0.244 -1.102
H 2.932 1.549 -1.699
C -0.095 1.139 0.607
H 0.931 -1.215 -2.635
O -1.870 -0.948 -0.382
C 0.231 0.102 -0.266
H 2.186 -1.688 -1.513
C 1.736 2.453 -0.170
C -0.555 -1.168 -0.312
H 2.320 3.361 -0.140
H -2.511 -2.690 0.545
H -3.693 -1.799 -0.456
F -2.194 0.465 3.261
C -2.668 -2.139 -0.379
H 0.348 3.080 1.365
SMILES: COC(=O)c1c(C)cccc1OC(F)(F)F

33
C9H16N4O3Si
H 0.754 1.935 2.559
H 0.968 -4.364 -2.953
C 2.479 -0.504 1.507
H 3.168 0.329 1.594
C 0.713 -1.348 -1.556
H 1.619 -0.365 2.157
C 0.716 1.150 -1.998
H 1.172 1.782 -2.742
C -1.929 0.136 2.078
N 0.684 -0.218 -2.319
O 0.704 -2.238 0.636
H -2.121 3.442 -0.200
C -0.024 2.566 2.128
H 2.970 -1.440 1.759
N 0.198 1.705 -0.976
C 0.384 -3.835 -2.203
O -0.425 0.799 -0.126
C 0.460 -2.370 -2.437
H -2.630 -0.428 1.462
C 1.121 -1.421 -0.144
Si -1.241 1.575 1.138
N 0.291 -1.823 -3.678
H -0.525 3.085 2.947
H -3.261 2.093 -0.178
H -0.648 -4.173 -2.281
H -1.139 -0.548 2.388
H -3.125 3.158 1.223
O 2.064 -0.514 0.137
C -2.560 2.667 0.429
H -2.460 0.471 2.970
H 0.457 3.315 1.499
H 0.747 -4.083 -1.210
N 0.419 -0.536 -3.607
SMILES: COC(=O)c1c(C)nnn1/C=N\O[Si](C)(C)C